**Reaction enthalpies from bond strengths, computed (gas phase, 298.15 K, bond dissociation enthalpies in kJ/mol, ±3 kJ/mol)**

C=CC(OC(=O)C[SiH3])OC(F)(F)F + chloromethane (CCl) -> C=CC(OC)OC(F)(F)F + O=C(Cl)C[SiH3]
Broken: O-C in C=CC(OC(=O)C[SiH3])OC(F)(F)F 407.5, C-Cl in chloromethane (CCl) 349.7
Formed: O-C in C=CC(OC)OC(F)(F)F 356.1, C-Cl in O=C(Cl)C[SiH3] 351.3
ΔH = 757.2 - 707.4 = 49.8 kJ/mol

C=CC(OC(=O)Cc1ccc(C#N)cc1)S(C)=O + hydrogen bromide (Br) -> C=CBr + CS(=O)COC(=O)Cc1ccc(C#N)cc1
Broken: C-C in C=CC(OC(=O)Cc1ccc(C#N)cc1)S(C)=O 426.3, Br-H in hydrogen bromide (Br) 364.7
Formed: C-Br in C=CBr 333.9, C-H in CS(=O)COC(=O)Cc1ccc(C#N)cc1 417.0
ΔH = 791.0 - 750.9 = 40.1 kJ/mol